**Bond dissociation enthalpies (computed, gas phase, 298.15 K, ±0.6 kcal/mol)**

C=CC(OC(C)=O)c1ccc(C(F)(F)F)cc1:

bond,radicals formed,bond dissociation enthalpy (kcal/mol)
C-C,[CH]=C (vinyl radical) + CC(=O)O[CH]c1ccc(C(F)(F)F)cc1,86.8
C-O,C=C[CH]c1ccc(C(F)(F)F)cc1 + CC([O])=O,66.8
C-O,C=CC([O])c1ccc(C(F)(F)F)cc1 + C[C]=O (acetyl radical),100.8
C-C,C=CC(O[C]=O)c1ccc(C(F)(F)F)cc1 + [CH3] (methyl radical),94.5
C-C,C=C[CH]OC(C)=O + FC(F)(F)c1cc[c]cc1,87.0
C-C,C=CC(OC(C)=O)c1cc[c]cc1 + F[C](F)F,110.6
C-F,C=CC(OC(C)=O)c1ccc([C](F)F)cc1 + [F] (fluorine atom),119.0
C-H,[CH]=CC(OC(C)=O)c1ccc(C(F)(F)F)cc1 + [H] (hydrogen atom),112.2
C-H,C=[C]C(OC(C)=O)c1ccc(C(F)(F)F)cc1 + [H] (hydrogen atom),109.6
C-H,C=C[C](OC(C)=O)c1ccc(C(F)(F)F)cc1 + [H] (hydrogen atom),82.6
C-H,[CH2]C(=O)OC(C=C)c1ccc(C(F)(F)F)cc1 + [H] (hydrogen atom),98.6
C-H,C=CC(OC(C)=O)c1[c]cc(C(F)(F)F)cc1 + [H] (hydrogen atom),114.1
C-H,C=CC(OC(C)=O)c1c[c]c(C(F)(F)F)cc1 + [H] (hydrogen atom),114.2

C=CC(OC(C)=O)c1ccc(Cl)cc1:

bond,radicals formed,bond dissociation enthalpy (kcal/mol)
C-C,[CH]=C (vinyl radical) + CC(=O)O[CH]c1ccc(Cl)cc1,87.1
C-O,C=C[CH]c1ccc(Cl)cc1 + CC([O])=O,66.9
C-O,C=CC([O])c1ccc(Cl)cc1 + C[C]=O (acetyl radical),100.9
C-C,C=CC(O[C]=O)c1ccc(Cl)cc1 + [CH3] (methyl radical),94.3
C-C,C=C[CH]OC(C)=O + Clc1cc[c]cc1,87.4
C-Cl,C=CC(OC(C)=O)c1cc[c]cc1 + [Cl] (chlorine atom),97.1
C-H,[CH]=CC(OC(C)=O)c1ccc(Cl)cc1 + [H] (hydrogen atom),112.2
C-H,C=[C]C(OC(C)=O)c1ccc(Cl)cc1 + [H] (hydrogen atom),109.7
C-H,C=C[C](OC(C)=O)c1ccc(Cl)cc1 + [H] (hydrogen atom),79.6
C-H,[CH2]C(=O)OC(C=C)c1ccc(Cl)cc1 + [H] (hydrogen atom),98.6
C-H,C=CC(OC(C)=O)c1[c]cc(Cl)cc1 + [H] (hydrogen atom),113.8
C-H,C=CC(OC(C)=O)c1c[c]c(Cl)cc1 + [H] (hydrogen atom),114.4

C=CC(OC(C)=O)c1ccc(F)cc1:

bond,radicals formed,bond dissociation enthalpy (kcal/mol)
C-C,[CH]=C (vinyl radical) + CC(=O)O[CH]c1ccc(F)cc1,87.7
C-O,C=C[CH]c1ccc(F)cc1 + CC([O])=O,67.3
C-O,C=CC([O])c1ccc(F)cc1 + C[C]=O (acetyl radical),101.0
C-C,C=CC(O[C]=O)c1ccc(F)cc1 + [CH3] (methyl radical),94.3
C-C,C=C[CH]OC(C)=O + Fc1cc[c]cc1,87.6
C-F,C=CC(OC(C)=O)c1cc[c]cc1 + [F] (fluorine atom),126.7
C-H,[CH]=CC(OC(C)=O)c1ccc(F)cc1 + [H] (hydrogen atom),112.0
C-H,C=[C]C(OC(C)=O)c1ccc(F)cc1 + [H] (hydrogen atom),109.7
C-H,C=C[C](OC(C)=O)c1ccc(F)cc1 + [H] (hydrogen atom),80.0
C-H,[CH2]C(=O)OC(C=C)c1ccc(F)cc1 + [H] (hydrogen atom),98.6
C-H,C=CC(OC(C)=O)c1[c]cc(F)cc1 + [H] (hydrogen atom),114.0
C-H,C=CC(OC(C)=O)c1c[c]c(F)cc1 + [H] (hydrogen atom),115.3

C=CC(OC(C)=O)c1ccc([N+](=O)[O-])cc1:

bond,radicals formed,bond dissociation enthalpy (kcal/mol)
C-C,[CH]=C (vinyl radical) + CC(=O)O[CH]c1ccc([N+](=O)[O-])cc1,85.8
C-O,C=C[CH]c1ccc([N+](=O)[O-])cc1 + CC([O])=O,66.1
C-O,C=CC([O])c1ccc([N+](=O)[O-])cc1 + C[C]=O (acetyl radical),100.9
C-C,C=CC(O[C]=O)c1ccc([N+](=O)[O-])cc1 + [CH3] (methyl radical),94.8
C-C,C=C[CH]OC(C)=O + O=[N+]([O-])c1cc[c]cc1,87.2
C-H,[CH]=CC(OC(C)=O)c1ccc([N+](=O)[O-])cc1 + [H] (hydrogen atom),112.2
C-H,C=[C]C(OC(C)=O)c1ccc([N+](=O)[O-])cc1 + [H] (hydrogen atom),109.7
C-H,C=C[C](OC(C)=O)c1ccc([N+](=O)[O-])cc1 + [H] (hydrogen atom),79.1
C-H,[CH2]C(=O)OC(C=C)c1ccc([N+](=O)[O-])cc1 + [H] (hydrogen atom),98.6
C-H,C=CC(OC(C)=O)c1[c]cc([N+](=O)[O-])cc1 + [H] (hydrogen atom),114.1
C-H,C=CC(OC(C)=O)c1c[c]c([N+](=O)[O-])cc1 + [H] (hydrogen atom),115.5
C-N,C=CC(OC(C)=O)c1cc[c]cc1 + O=[N+][O-],73.6